## Effects of one substituent, calculated (gas phase, 298.15 K, ±1.8 kJ/mol)

### Bond dissociation enthalpy

substituent,molecule,product,bond dissociation enthalpy (kJ/mol)
amino,Nc1ccc(Cc2ccccc2)[nH]1,Nc1c[c]c(Cc2ccccc2)[nH]1 + [H],497
dimethylamino,CN(C)c1ccc(Cc2ccccc2)[nH]1,CN(C)c1c[c]c(Cc2ccccc2)[nH]1 + [H],497
methylthio,CSc1ccc(Cc2ccccc2)[nH]1,CSc1c[c]c(Cc2ccccc2)[nH]1 + [H],498
cyclopropyl,c1ccc(Cc2ccc(C3CC3)[nH]2)cc1,[c]1cc(C2CC2)[nH]c1Cc1ccccc1 + [H],498
methoxy,COc1ccc(Cc2ccccc2)[nH]1,COc1c[c]c(Cc2ccccc2)[nH]1 + [H],498
tert-butyl,CC(C)(C)c1ccc(Cc2ccccc2)[nH]1,CC(C)(C)c1c[c]c(Cc2ccccc2)[nH]1 + [H],498
mercapto,Sc1ccc(Cc2ccccc2)[nH]1,Sc1c[c]c(Cc2ccccc2)[nH]1 + [H],498
methyl,Cc1ccc(Cc2ccccc2)[nH]1,Cc1c[c]c(Cc2ccccc2)[nH]1 + [H],499
hydroxy,Oc1ccc(Cc2ccccc2)[nH]1,Oc1c[c]c(Cc2ccccc2)[nH]1 + [H],499
H,c1ccc(Cc2ccc[nH]2)cc1,[c]1cc[nH]c1Cc1ccccc1 + [H],499
bromo,Brc1ccc(Cc2ccccc2)[nH]1,Brc1c[c]c(Cc2ccccc2)[nH]1 + [H],499
hydroxymethyl,OCc1ccc(Cc2ccccc2)[nH]1,OCc1c[c]c(Cc2ccccc2)[nH]1 + [H],499
vinyl,C=Cc1ccc(Cc2ccccc2)[nH]1,C=Cc1c[c]c(Cc2ccccc2)[nH]1 + [H],500
methoxycarbonyl,COC(=O)c1ccc(Cc2ccccc2)[nH]1,COC(=O)c1c[c]c(Cc2ccccc2)[nH]1 + [H],500
acetoxy,CC(=O)Oc1ccc(Cc2ccccc2)[nH]1,CC(=O)Oc1c[c]c(Cc2ccccc2)[nH]1 + [H],500
ethynyl,C#Cc1ccc(Cc2ccccc2)[nH]1,C#Cc1c[c]c(Cc2ccccc2)[nH]1 + [H],500
formyl,O=Cc1ccc(Cc2ccccc2)[nH]1,O=Cc1c[c]c(Cc2ccccc2)[nH]1 + [H],500
methylsulfonyl,CS(=O)(=O)c1ccc(Cc2ccccc2)[nH]1,CS(=O)(=O)c1c[c]c(Cc2ccccc2)[nH]1 + [H],500
nitro,O=[N+]([O-])c1ccc(Cc2ccccc2)[nH]1,O=[N+]([O-])c1c[c]c(Cc2ccccc2)[nH]1 + [H],502
cyano,N#Cc1ccc(Cc2ccccc2)[nH]1,N#Cc1c[c]c(Cc2ccccc2)[nH]1 + [H],502

substituent	molecule	product	bond dissociation enthalpy (kJ/mol)
isopropyl	2-isopropylfuran, CC(C)c1ccco1	CC(C)c1cc[c]o1 + [H]	499
dimethylphosphoryl	2-dimethylphosphorylfuran, CP(C)(=O)c1ccco1	CP(C)(=O)c1cc[c]o1 + [H]	500
dimethoxyphosphoryl	2-dimethoxyphosphorylfuran, COP(=O)(OC)c1ccco1	COP(=O)(OC)c1cc[c]o1 + [H]	500
cyclobutyl	2-cyclobutylfuran, c1coc(C2CCC2)c1	[c]1ccc(C2CCC2)o1 + [H]	500
aminomethyl	2-aminomethylfuran, NCc1ccco1	NCc1cc[c]o1 + [H]	501
formyl	2-formylfuran, O=Cc1ccco1	O=Cc1cc[c]o1 + [H]	501
nitroamino	2-nitroaminofuran, O=[N+]([O-])Nc1ccco1	O=[N+]([O-])Nc1cc[c]o1 + [H]	501
carbamoyl	2-carbamoylfuran, NC(=O)c1ccco1	NC(=O)c1cc[c]o1 + [H]	501
4-methylphenyl	2-(4-methylphenyl)furan, Cc1ccc(-c2ccco2)cc1	Cc1ccc(-c2cc[c]o2)cc1 + [H]	502
4-aminophenyl	2-(4-aminophenyl)furan, Nc1ccc(-c2ccco2)cc1	Nc1ccc(-c2cc[c]o2)cc1 + [H]	502
H	furan, c1ccoc1	[c]1ccco1 + [H]	502
trifluoromethoxy	2-trifluoromethoxyfuran, FC(F)(F)Oc1ccco1	FC(F)(F)Oc1cc[c]o1 + [H]	502
2-oxopropyl	2-(2-oxopropyl)furan, CC(=O)Cc1ccco1	CC(=O)Cc1cc[c]o1 + [H]	502
difluoromethyl	2-difluoromethylfuran, FC(F)c1ccco1	FC(F)c1cc[c]o1 + [H]	502
phenoxy	2-phenoxyfuran, c1ccc(Oc2ccco2)cc1	[c]1ccc(Oc2ccccc2)o1 + [H]	502
4-nitrophenyl	2-(4-nitrophenyl)furan, O=[N+]([O-])c1ccc(-c2ccco2)cc1	O=[N+]([O-])c1ccc(-c2cc[c]o2)cc1 + [H]	503
peroxycarboxy	2-peroxycarboxyfuran, O=C(OO)c1ccco1	O=C(OO)c1cc[c]o1 + [H]	503
acetamido	2-acetamidofuran, CC(=O)Nc1ccco1	CC(=O)Nc1cc[c]o1 + [H]	505
acetoxy	2-acetoxyfuran, CC(=O)Oc1ccco1	CC(=O)Oc1cc[c]o1 + [H]	505
phosphonooxy	2-phosphonooxyfuran, O=P(O)(O)Oc1ccco1	O=P(O)(O)Oc1cc[c]o1 + [H]	506

### Exchange of bromine for amino with N

substituent,molecule,product,reaction enthalpy (kJ/mol)
4-nitrophenyl,CSCCC(Br)c1ccc([N+](=O)[O-])cc1,CSCCC(N)c1ccc([N+](=O)[O-])cc1 + Br,17
2-thienyl,CSCCC(Br)c1cccs1,CSCCC(N)c1cccs1 + Br,18
benzyl,CSCCC(Br)Cc1ccccc1,CSCCC(N)Cc1ccccc1 + Br,20
4-fluorophenyl,CSCCC(Br)c1ccc(F)cc1,CSCCC(N)c1ccc(F)cc1 + Br,23
methyl,CSCCC(C)Br,CSCCC(C)N + Br,24
H,CSCCCBr,CSCCCN + Br,25